# Computed enthalpies of isomers (isolated molecules, 298.15 K)

## C20H25NOS (±1.4 kJ/mol)

| isomer | relative enthalpy (kJ/mol) |
| --- | --- |
| Sc1ccc2c(CN[C@H]3CCC[C@H]4OCCC[C@@H]43)cccc2c1 | 0.0 |
| Sc1ccc2c(CN[C@H]3CCC[C@@H]4OCCC[C@@H]34)cccc2c1 | 6.9 |
| Sc1ccc2c(CN[C@H]3CCC[C@@H]4OCCC[C@H]34)cccc2c1 | 17.0 |
| Sc1ccc2c(CN[C@H]3CCC[C@H]4OCCC[C@H]43)cccc2c1 | 19.1 |

## C7H13BN4O3S3 (±1.2 kJ/mol)

| isomer | relative enthalpy (kJ/mol) |
| --- | --- |
| C[C@H]1SCS[C@H](B(O)O)[C@]1(O)N(C)c1nnns1 | 0.0 |
| C[C@H]1SCS[C@@H](B(O)O)[C@@]1(O)N(C)c1nnns1 | 3.0 |
| C[C@H]1SCS[C@@H](B(O)O)[C@]1(O)N(C)c1nnns1 | 4.3 |
| C[C@H]1SCS[C@H](B(O)O)[C@@]1(O)N(C)c1nnns1 | 8.0 |

## C6H8O6 (±2 kJ/mol)

| isomer | relative enthalpy (kJ/mol) |
| --- | --- |
| O=C(O)CC(CC(=O)O)C(=O)O | 0.0 |
| COC(=O)[C@H](CC(=O)O)C(=O)O | 47.4 |
| COC(=O)CC(C(=O)O)C(=O)O | 50.1 |
| O=CCOC(=O)OCCC(=O)O | 142.2 |

## C6H13BrSi (±1.5 kJ/mol)

| isomer | relative enthalpy (kJ/mol) |
| --- | --- |
| C[Si](C)(C)/C=C/CBr | 0.0 |
| C=CC[C@H](Br)CC[SiH3] | 119.9 |
| [SiH3]CC[C@H](Br)C1CC1 | 141.8 |
| [SiH3][C@H](Br)CC1CCC1 | 143.9 |
| [SiH3][C@H](Br)CCC1CC1 | 152.2 |

## C15H22O3 (±3 kJ/mol)

| isomer | relative enthalpy (kJ/mol) |
| --- | --- |
| COc1ccc(CC(=O)O[C@H](C)CC(C)C)cc1 | 0.0 |
| CC(=O)[C@H]1CC[C@H](C(=O)[C@@H]2CCC[C@H]2C(C)=O)C1 | 2.4 |
| C=C[C@H]1CCC[C@H]2[C@@H]1CC[C@@H]2C(=O)CC(=O)OC | 40.3 |
| COc1ccc(CC(OC)(OC)C2CCC2)cc1 | 204.5 |

## C9H16N2O3S (±1 kJ/mol)

| isomer | relative enthalpy (kJ/mol) |
| --- | --- |
| C=C[C@H]1C[C@@H](/C=N/O)C[C@@H](S(N)(=O)=O)C1 | 0.0 |
| C=C[C@H]1C[C@H](/C=N/O)C[C@@H](S(N)(=O)=O)C1 | 1.6 |
| C=C[C@H]1C[C@H](/C=N\O)C[C@H](S(N)(=O)=O)C1 | 4.3 |
| C=C[C@H]1C[C@H](/C=N\O)C[C@@H](S(N)(=O)=O)C1 | 7.0 |

## C13H23FN2O3SSi (±1.3 kJ/mol)

| isomer | relative enthalpy (kJ/mol) |
| --- | --- |
| C[Si](C)(CCCO)ON[C@H]1C[C@@H](CCO)c2sc(F)nc21 | 0.0 |
| C[Si](C)(CCCO)ON[C@H]1C[C@H](CCO)c2sc(F)nc21 | 0.3 |

## C5H6F6N2O (±1 kJ/mol)

| isomer | relative enthalpy (kJ/mol) |
| --- | --- |
| FC(F)(F)O[C@H]1CNN[C@@H]1C(F)(F)F | 0.0 |
| FC(F)(F)O[C@H]1CNN[C@H]1C(F)(F)F | 15.3 |